## Bonds broken and formed (computed, isolated molecules, 298.15 K, bond dissociation enthalpies in kcal/mol, machine-learned potential, ±0.5 kcal/mol)

O=CC1CCN(Br)C(=O)C1 + N (ammonia) → NBr + O=CC1CCNC(=O)C1
Broken: Br-N in O=CC1CCN(Br)C(=O)C1 53.8, N-H in N (ammonia) 107.2
Formed: Br-N in NBr 52.1, N-H in O=CC1CCNC(=O)C1 108.1
ΔH = 161.0 - 160.2 = 0.8 kcal/mol